**(SiC)16 clusters by shape (±1.7 kJ/mol), calculated**

| shape | neighbours per atom | length × width × height (Å) | energy above the lowest of the shapes tried (kJ/mol) |
| --- | --- | --- | --- |
| hollow cage | 3.0 | 6.4 × 5.8 × 5.8 | 0 |
| stack of 4 rings of 8 atoms | 3.5 | 5.7 × 4.8 × 4.8 | 1074 |
| block of 2 × 4 × 4 atoms | 4.0 | 6.0 × 6.0 × 2.3 | 1276 |

Lowest (Å):
C (0.26, -0.26, 3.38); Si (-1.44, -0.11, 2.77); Si (0.32, 1.44, 2.76); C (-1.47, 1.69, 2.58); Si (1.27, -1.41, 2.48); C (-2.34, -1.31, 1.79); Si (-1.22, -2.59, 1.24); C (0.49, -2.85, 1.78); C (1.61, 2.17, 1.76); C (2.78, -0.83, 1.76); Si (2.74, 0.89, 1.21); Si (-1.97, 2.25, 0.97); Si (0.89, 2.99, 0.34); C (-0.87, 3.30, 0.06); Si (-3.07, -0.50, 0.37); C (-3.16, 1.28, 0.07); C (-1.02, -3.21, -0.45); C (-2.95, -1.02, -1.36); Si (-1.58, -2.09, -1.72); Si (0.72, -3.03, -0.01); Si (2.92, -1.09, -0.02); C (2.02, -2.29, -1.00); C (3.31, 0.61, -0.48); C (1.38, 2.79, -1.39); Si (2.26, 1.29, -1.74); Si (-0.42, 2.68, -1.58); Si (-2.61, 0.74, -1.56); C (-1.32, 1.48, -2.56); C (-0.43, -1.59, -2.97); Si (-0.19, 0.20, -3.12); Si (1.29, -1.48, -2.42); C (1.61, 0.21, -2.99)